**Vibrations, computed (isolated molecules, harmonic)**

Cc1ccc([C@@H]2C=CCC[C@H]2N)cc1, C13H17N:

Vibrational wavenumbers, cm⁻¹: 20, 45, 63, 68, 161, 175, 212, 262, 286, 314, 346, 382, 406, 415, 420, 471, 523, 548, 583, 649, 673, 733, 747, 785, 829, 842, 855, 862, 896, 915, 964, 973, 980, 986, 995, 1009, 1041, 1050, 1065, 1072, 1096, 1128, 1130, 1172, 1201, 1219, 1230, 1242, 1250, 1275, 1286, 1297, 1332, 1337, 1360, 1377, 1399, 1414, 1417, 1428, 1447, 1484, 1496, 1498, 1502, 1553, 1622, 1654, 1665, 1699, 2945, 3017, 3018, 3033, 3038, 3065, 3082, 3104, 3127, 3151, 3164, 3167, 3172, 3180, 3184, 3488, 3574
Zero-point energy: 714 kJ/mol
Entropy at 298.15 K (vibrations below 60 cm^-1 counted as 60): 475.2 J/(mol K)
Rotational constants (GHz): 1.666, 0.378, 0.343

Cc1ccc([C@@H]2C=CCC[C@H]2[N+](=O)[O-])cc1, C13H15NO2:

Vibrational wavenumbers, cm⁻¹: 24, 35, 41, 55, 67, 136, 143, 197, 224, 263, 301, 327, 350, 381, 414, 415, 485, 531, 554, 578, 649, 672, 706, 724, 736, 778, 797, 831, 849, 856, 890, 909, 951, 967, 987, 989, 1005, 1014, 1019, 1041, 1063, 1065, 1105, 1120, 1132, 1190, 1204, 1221, 1231, 1244, 1254, 1285, 1298, 1319, 1333, 1359, 1372, 1378, 1383, 1410, 1418, 1424, 1448, 1486, 1496, 1502, 1504, 1554, 1608, 1623, 1666, 1700, 3025, 3040, 3047, 3053, 3077, 3100, 3106, 3115, 3128, 3160, 3164, 3170, 3181, 3181, 3187
Zero-point energy: 676 kJ/mol
Entropy at 298.15 K (vibrations below 60 cm^-1 counted as 60): 507.9 J/(mol K)
Rotational constants (GHz): 0.930, 0.359, 0.294